Calculated conformers (isolated molecules, atoms numbered as in the SMILES, hydrogens last, machine-learned potential, ±0.004 eV)

C#CC/C=C/O[C@H](O)C=C:

conformer,shape,relative energy (eV)
1,C2-C3-C4-C5 -1°; C4-C5-O6-C7 9°; C5-O6-C7-O8 -71°; O6-C7-O8-H17 -66°; O6-C7-C9-C10 141°,0.000
2,C2-C3-C4-C5 0°; C4-C5-O6-C7 10°; C5-O6-C7-O8 -72°; O6-C7-O8-H17 -69°; O6-C7-C9-C10 -3°,0.005
3,C2-C3-C4-C5 1°; C4-C5-O6-C7 -171°; C5-O6-C7-O8 -66°; O6-C7-O8-H17 -65°; O6-C7-C9-C10 142°,0.011
4,C2-C3-C4-C5 -121°; C4-C5-O6-C7 10°; C5-O6-C7-O8 -71°; O6-C7-O8-H17 -68°; O6-C7-C9-C10 -2°,0.027
5,C2-C3-C4-C5 -121°; C4-C5-O6-C7 -170°; C5-O6-C7-O8 -64°; O6-C7-O8-H17 -66°; O6-C7-C9-C10 140°,0.031

C#CC/C=C\O[C@H](O)C=C:

conformer,shape,relative energy (eV)
1,C2-C3-C4-C5 -128°; C4-C5-O6-C7 170°; C5-O6-C7-O8 -65°; O6-C7-O8-H17 -64°; O6-C7-C9-C10 139°,0.000
2,C2-C3-C4-C5 128°; C4-C5-O6-C7 -172°; C5-O6-C7-O8 -66°; O6-C7-O8-H17 -66°; O6-C7-C9-C10 140°,0.000
3,C2-C3-C4-C5 133°; C4-C5-O6-C7 -167°; C5-O6-C7-O8 -66°; O6-C7-O8-H17 -69°; O6-C7-C9-C10 0°,0.008
4,C2-C3-C4-C5 -124°; C4-C5-O6-C7 -178°; C5-O6-C7-O8 -64°; O6-C7-O8-H17 -69°; O6-C7-C9-C10 1°,0.009
5,C2-C3-C4-C5 129°; C4-C5-O6-C7 -166°; C5-O6-C7-O8 -66°; O6-C7-O8-H17 -66°; O6-C7-C9-C10 -127°,0.040